Bond lengths and angles (calculated, isolated molecules, atoms numbered as in the SMILES, hydrogens last)

**CCOc1nnc(C(=O)O)o1**

bond: length (Å)
C1-C2: 1.508
C2-O3: 1.453
O3-C4: 1.304
C4:N5: 1.299
N5:N6: 1.394
N6:C7: 1.287
C7-C8: 1.483
C8=O9: 1.194
C8-O10: 1.338
C7:O11: 1.353
O11:C4: 1.346

angle: value (degrees)
C1-C2-O3: 111.1
C2-O3-C4: 114.8
O3-C4-N5: 130.1
O3-C4-O11: 115.5
N5-C4-O11: 114.4
C4-N5-N6: 104.5
N5-N6-C7: 106.6
N6-C7-C8: 125.5
N6-C7-O11: 113.3
C8-C7-O11: 121.1
C7-C8-O9: 123.7
C7-C8-O10: 112.5
O9-C8-O10: 123.8
C7-O11-C4: 101.2

**CCOc1nnc(C(F)(F)C(=O)OCOC(F)(F)F)[nH]1**

bond: length (Å)
C1-C2: 1.504
C2-O3: 1.446
O3-C4: 1.322
C4:N5: 1.306
N5:N6: 1.387
N6:C7: 1.299
C7-C8: 1.487
C8-F9: 1.350
C8-F10: 1.357
C8-C11: 1.537
C11=O12: 1.192
C11-O13: 1.341
O13-C14: 1.415
C14-O15: 1.410
O15-C16: 1.350
C16-F17: 1.331
C16-F18: 1.316
C16-F19: 1.337
C7:N20: 1.365
N20:C4: 1.359

angle: value (degrees)
C1-C2-O3: 107.0
C2-O3-C4: 114.1
O3-C4-N5: 128.4
O3-C4-N20: 119.9
N5-C4-N20: 111.7
C4-N5-N6: 106.2
N5-N6-C7: 107.4
N6-C7-C8: 124.6
N6-C7-N20: 111.1
C8-C7-N20: 124.2
C7-C8-F9: 110.1
C7-C8-F10: 110.3
C7-C8-C11: 110.7
F9-C8-F10: 106.4